Computed acidities (gas phase, 298.15 K, ±2 kJ/mol)

CC(=O)Nc1ccc(S)cc1:

| ion formed | atom | deprotonation enthalpy (kJ/mol) |
| --- | --- | --- |
| CC(=O)Nc1ccc([S-])cc1 | S | 1414 |
| CC(=O)[N-]c1ccc(S)cc1 | N | 1439 |
| [CH2-]C(=O)Nc1ccc(S)cc1 | C | 1519 |

CC(=O)OC1CCCC(F)N1:

| ion formed | atom | deprotonation enthalpy (kJ/mol) |
| --- | --- | --- |
| [CH2-]C(=O)OC1CCCC(F)N1 | C | 1529 |